# Effects of one substituent, computed (gas phase, 298.15 K, machine-learned potential, ±0.02 eV)

## Bond dissociation enthalpy

substituent: molecule, product, bond dissociation enthalpy (eV)
H: COC(=N)CC1CCC1, COC(=[N])CC1CCC1 + [H], 4.216
4-methoxyphenyl: COc1ccc(COC(=N)CC2CCC2)cc1, COc1ccc(COC(=[N])CC2CCC2)cc1 + [H], 4.230
2-furyl: N=C(CC1CCC1)OCc1ccco1, [N]=C(CC1CCC1)OCc1ccco1 + [H], 4.242
4-nitrophenyl: N=C(CC1CCC1)OCc1ccc([N+](=O)[O-])cc1, [N]=C(CC1CCC1)OCc1ccc([N+](=O)[O-])cc1 + [H], 4.264
chloromethyl: N=C(CC1CCC1)OCCCl, [N]=C(CC1CCC1)OCCCl + [H], 4.269
carboxy: N=C(CC1CCC1)OCC(=O)O, [N]=C(CC1CCC1)OCC(=O)O + [H], 4.283
bromo: N=C(CC1CCC1)OCBr, [N]=C(CC1CCC1)OCBr + [H], 4.283
methoxycarbonyl: COC(=O)COC(=N)CC1CCC1, COC(=O)COC(=[N])CC1CCC1 + [H], 4.309

4-methylphenyl: Cc1ccc(C(=C=O)CCF)cc1, Cc1ccc([C]=C=O)cc1 + [CH2]CF, 3.625
acetoxy: CC(=O)OC(=C=O)CCF, CC(=O)O[C]=C=O + [CH2]CF, 3.808
cyclobutyl: O=C=C(CCF)C1CCC1, O=C=[C]C1CCC1 + [CH2]CF, 3.870
cyano: N#CC(=C=O)CCF, N#C[C]=C=O + [CH2]CF, 3.885
chloro: O=C=C(Cl)CCF, O=C=[C]Cl + [CH2]CF, 3.967
bromo: O=C=C(Br)CCF, O=C=[C]Br + [CH2]CF, 3.974
H: O=C=CCCF, [CH]=C=O + [CH2]CF, 4.025
fluoro: O=C=C(F)CCF, O=C=[C]F + [CH2]CF, 4.056

## Hydrolysis of the C(=O)-O bond with O

substituent: molecule, product, reaction enthalpy (eV)
methoxy: C#CCNC(=O)OCOC, C#CCNC(=O)O + COCO, 0.052
cyano: C#CCNC(=O)OCC#N, C#CCNC(=O)O + N#CCO, 0.087
mercapto: C#CCNC(=O)OCS, C#CCNC(=O)O + OCS, 0.130
amino: C#CCNC(=O)OCN, C#CCNC(=O)O + NCO, 0.147
benzyl: C#CCNC(=O)OCCc1ccccc1, C#CCNC(=O)O + OCCc1ccccc1, 0.147
H: C#CCNC(=O)OC, C#CCNC(=O)O + CO, 0.182
tert-butyl: C#CCNC(=O)OCC(C)(C)C, C#CCNC(=O)O + CC(C)(C)CO, 0.183
isopropyl: C#CCNC(=O)OCC(C)C, C#CCNC(=O)O + CC(C)CO, 0.193